## Enthalpies of isomers, calculated (isolated molecules, 298.15 K, from a machine-learned potential, ±0.3 kcal/mol)

### C4H5FO

{"isomer": "O/C=C\\C=C\\F", "enthalpy_above_the_lowest_of_these_kcal_per_mol": 1.2}
{"isomer": "O/C=C/C=C\\F", "enthalpy_above_the_lowest_of_these_kcal_per_mol": 0.0}
{"isomer": "O/C=C/C=C/F", "enthalpy_above_the_lowest_of_these_kcal_per_mol": 1.1}
{"isomer": "O/C=C\\C=C/F", "enthalpy_above_the_lowest_of_these_kcal_per_mol": 0.4}

### C14H19N3O

{"isomer": "C(=C/[C@@H]1OCC[C@H]2NCCC[C@H]12)/c1ccnnc1", "enthalpy_above_the_lowest_of_these_kcal_per_mol": 1.9}
{"isomer": "C(=C/[C@@H]1OCC[C@@H]2NCCC[C@H]21)/c1ccnnc1", "enthalpy_above_the_lowest_of_these_kcal_per_mol": 0.0}
{"isomer": "C(=C/[C@@H]1OCC[C@@H]2NCCC[C@@H]21)/c1ccnnc1", "enthalpy_above_the_lowest_of_these_kcal_per_mol": 4.0}
{"isomer": "C(=C/[C@@H]1OCC[C@H]2NCCC[C@@H]12)/c1ccnnc1", "enthalpy_above_the_lowest_of_these_kcal_per_mol": 4.8}

### C10H17N

{"isomer": "CC(C)[C@H]1C=C[C@H](CN)C=C1", "enthalpy_above_the_lowest_of_these_kcal_per_mol": 0.0}
{"isomer": "CC(C)[C@H]1C=C[C@@H](CN)C=C1", "enthalpy_above_the_lowest_of_these_kcal_per_mol": 0.0}

### C16H16O2

{"isomer": "C(=C/OCOc1ccccc1)/Cc1ccccc1", "enthalpy_above_the_lowest_of_these_kcal_per_mol": 0.0}
{"isomer": "C(=C\\OCOc1ccccc1)/Cc1ccccc1", "enthalpy_above_the_lowest_of_these_kcal_per_mol": 1.9}

### C11H19ClO2

{"isomer": "Cl[C@@H]1CCOC[C@H]1OCC1CCCC1", "enthalpy_above_the_lowest_of_these_kcal_per_mol": 0.0}
{"isomer": "Cl[C@@H]1CCOC[C@@H]1OCC1CCCC1", "enthalpy_above_the_lowest_of_these_kcal_per_mol": 1.2}

### C13H14F3N

{"isomer": "CN(C)/C=C\\C=C\\c1ccc(C(F)(F)F)cc1", "enthalpy_above_the_lowest_of_these_kcal_per_mol": 4.4}
{"isomer": "CN(C)/C=C/C=C\\c1ccc(C(F)(F)F)cc1", "enthalpy_above_the_lowest_of_these_kcal_per_mol": 1.9}
{"isomer": "CN(C)/C=C\\C=C/c1ccc(C(F)(F)F)cc1", "enthalpy_above_the_lowest_of_these_kcal_per_mol": 6.7}
{"isomer": "CN(C)/C=C/C=C/c1ccc(C(F)(F)F)cc1", "enthalpy_above_the_lowest_of_these_kcal_per_mol": 0.0}